**Isomers of C5H10O5S2 (computed, gas phase, 298.15 K, ±0.2 kcal/mol)**

isomer: enthalpy above the lowest of these (kcal/mol)
CS(=O)(=O)/C=C(/O)CS(C)(=O)=O: 2.7
CS(=O)(=O)/C=C(\O)CS(C)(=O)=O: 0.0